# Heats of reaction, computed (isolated molecules, 298.15 K, from a machine-learned potential, ±2 kJ/mol)

{"reaction": "N#CCOCF + ClCl = N#CCOC(F)Cl + Cl", "type": "chlorination of a saturated carbon", "reaction_enthalpy_kj_per_mol": -124, "gibbs_energy_of_reaction_kj_per_mol": -121, "log10_k": 21.2}
{"reaction": "N#CCOCF + ClCl = N#CC(Cl)OCF + Cl", "type": "chlorination of a saturated carbon", "reaction_enthalpy_kj_per_mol": -105, "gibbs_energy_of_reaction_kj_per_mol": -103, "log10_k": 18.0}
{"reaction": "N#CCOCF + C = C#N + CCOCF", "type": "exchange of groups with methane", "reaction_enthalpy_kj_per_mol": 15, "gibbs_energy_of_reaction_kj_per_mol": 13, "log10_k": -2.2}
{"reaction": "N#CCOCF + O = NC(=O)COCF", "type": "addition of water to the C≡N bond", "reaction_enthalpy_kj_per_mol": -92, "gibbs_energy_of_reaction_kj_per_mol": -45, "log10_k": 8.0}